Electron affinities of radicals, calculated (isolated molecules, 298.15 K, from a machine-learned potential, ±3 kJ/mol)

radical: anion; electron affinity (kJ/mol)
C[N]C(O)C(C)C1CC1: C[N-]C(O)C(C)C1CC1; 131.8
[CH2]C(=O)Nc1cccc(NC(=O)CC(N)=O)c1: [CH2-]C(=O)Nc1cccc(NC(=O)CC(N)=O)c1; 214.9
CNC([O])C(C)C1CC1: CNC([O-])C(C)C1CC1; 218.0
CC(=O)Nc1cccc(NC(=O)[CH]C(N)=O)c1: CC(=O)Nc1cccc(NC(=O)[CH-]C(N)=O)c1; 287.5
CC(=O)[N]c1cccc(NC(=O)CC(N)=O)c1: CC(=O)[N-]c1cccc(NC(=O)CC(N)=O)c1; 320.7
CC(=O)Nc1cccc([N]C(=O)CC(N)=O)c1: CC(=O)Nc1cccc([N-]C(=O)CC(N)=O)c1; 323.7
CC(=O)Nc1cccc(NC(=O)CC([NH])=O)c1: CC(=O)Nc1cccc(NC(=O)CC([NH-])=O)c1; 370.4